Electron affinities of radicals (calculated, isolated molecules, 298.15 K, ±0.02 eV)

radical,anion,electron affinity (eV)
[CH2]C(=O)OC1CCCC1SC,[CH2-]C(=O)OC1CCCC1SC,1.971
O=C1[CH]C(c2ccncc2)C(=O)N1,O=C1[CH-]C(c2ccncc2)C(=O)N1,2.560
O=C1C[C](c2ccncc2)C(=O)N1,O=C1C[C-](c2ccncc2)C(=O)N1,2.763
CC(C)(C)c1cncc(C([O])=O)c1,CC(C)(C)c1cncc(C(=O)[O-])c1,3.809
N#C[CH]C(=O)OP(=O)(O)O,N#C[CH-]C(=O)OP(=O)(O)O,3.908
O=C1CC(c2ccncc2)C(=O)[N]1,O=C1CC(c2ccncc2)C(=O)[N-]1,4.416
N#CCC(=O)OP([O])(=O)O,N#CCC(=O)OP(=O)([O-])O,5.285